Conformers (calculated, gas phase, atoms numbered as in the SMILES, hydrogens last, ±0.1 kcal/mol)

CCC/C=C/C(=O)CCc1ccccc1

conformer,shape,ΔE (kcal/mol)
1,C1-C2-C3-C4 179°; C2-C3-C4-C5 -118°; C4-C5-C6-O7 -180°; C5-C6-C8-C9 179°; C6-C8-C9-C10 180°,0.00
2,C1-C2-C3-C4 65°; C2-C3-C4-C5 -121°; C4-C5-C6-O7 179°; C5-C6-C8-C9 179°; C6-C8-C9-C10 178°,0.03
3,C1-C2-C3-C4 -71°; C2-C3-C4-C5 -11°; C4-C5-C6-O7 -173°; C5-C6-C8-C9 -102°; C6-C8-C9-C10 66°,0.23
4,C1-C2-C3-C4 -177°; C2-C3-C4-C5 -117°; C4-C5-C6-O7 2°; C5-C6-C8-C9 -178°; C6-C8-C9-C10 -179°,0.28
5,C1-C2-C3-C4 65°; C2-C3-C4-C5 -122°; C4-C5-C6-O7 -3°; C5-C6-C8-C9 -177°; C6-C8-C9-C10 179°,0.31

CCC/C=C/C(=O)CN(C)C

conformer,shape,ΔE (kcal/mol)
1,C1-C2-C3-C4 65°; C2-C3-C4-C5 -118°; C4-C5-C6-O7 4°; C5-C6-C8-N9 41°; C6-C8-N9-C10 67°,0.00
2,C1-C2-C3-C4 64°; C2-C3-C4-C5 -121°; C4-C5-C6-O7 -2°; C5-C6-C8-N9 -42°; C6-C8-N9-C10 169°,0.10